**Geometry and vibrations (computed, isolated molecules, Å, at the energy minimum)**

**C[C@@H]1O[C@@H]2CCCC[C@H]2C[C@@H]1C(C)(C)C, C14H26O**

Harmonic vibrations (cm^-1): 62, 89, 96, 176, 204, 207, 234, 236, 255, 290, 301, 304, 312, 332, 346, 381, 384, 390, 397, 427, 446, 453, 497, 526, 572, 622, 655, 775, 798, 821, 854, 864, 885, 896, 919, 942, 950, 957, 960, 973, 989, 1013, 1040, 1052, 1066, 1072, 1087, 1108, 1119, 1128, 1136, 1157, 1180, 1200, 1218, 1232, 1238, 1249, 1277, 1280, 1282, 1306, 1325, 1340, 1346, 1364, 1367, 1377, 1380, 1387, 1391, 1398, 1403, 1407, 1412, 1416, 1430, 1438, 1483, 1485, 1489, 1490, 1493, 1496, 1497, 1506, 1508, 1510, 1513, 1522, 1531, 2918, 2936, 2993, 3007, 3009, 3019, 3022, 3024, 3030, 3032, 3035, 3040, 3051, 3064, 3076, 3080, 3090, 3092, 3095, 3099, 3106, 3117, 3125, 3142, 3147, 3155
Zero-point energy: 10.379 eV
Entropy at 298.15 K (vibrations below 60 cm^-1 counted as 60): 494.3 J/(mol K)
Rotational constants (GHz): 1.037, 0.422, 0.359

41
C[C@@H]1O[C@@H]2CCCC[C@H]2C[C@@H]1C(C)(C)C C14H26O
C 0.67 2.26 2.08
C -0.11 1.51 1.02
O -0.43 0.24 1.57
C -1.43 -0.43 0.82
C -1.79 -1.72 1.52
C -2.90 -2.44 0.75
C -2.51 -2.66 -0.71
C -2.11 -1.35 -1.39
C -0.98 -0.67 -0.61
C -0.54 0.65 -1.23
C 0.51 1.38 -0.39
C 1.97 0.84 -0.50
C 2.31 -0.32 0.45
C 2.96 1.98 -0.22
C 2.25 0.37 -1.93
H 0.04 2.37 2.96
H 1.57 1.73 2.38
H 0.95 3.25 1.72
H -1.05 2.05 0.87
H -2.32 0.22 0.78
H -0.90 -2.35 1.57
H -2.10 -1.51 2.54
H -3.81 -1.83 0.79
H -3.13 -3.39 1.23
H -1.68 -3.36 -0.76
H -3.34 -3.12 -1.25
H -1.79 -1.54 -2.42
H -2.97 -0.68 -1.43
H -0.13 -1.36 -0.58
H -0.21 0.50 -2.26
H -1.42 1.30 -1.29
H 0.56 2.40 -0.78
H 3.36 -0.59 0.31
H 1.71 -1.21 0.24
H 2.16 -0.07 1.49
H 3.98 1.63 -0.35
H 2.79 2.81 -0.92
H 2.87 2.37 0.79
H 2.00 1.14 -2.66
H 1.69 -0.53 -2.18
H 3.31 0.14 -2.04

**C[C@@H]1O[C@H]2CCCC[C@@H]2C[C@@H]1C(C)(C)C, C14H26O**

Harmonic vibrations (cm^-1): 72, 76, 111, 157, 183, 209, 221, 246, 257, 267, 281, 284, 316, 322, 334, 349, 371, 386, 409, 443, 454, 460, 492, 526, 559, 595, 641, 788, 796, 812, 855, 872, 883, 902, 936, 947, 951, 954, 959, 978, 999, 1012, 1038, 1047, 1065, 1070, 1075, 1087, 1124, 1129, 1139, 1159, 1174, 1195, 1211, 1225, 1243, 1265, 1277, 1280, 1287, 1304, 1330, 1348, 1353, 1361, 1367, 1375, 1383, 1387, 1392, 1398, 1402, 1406, 1409, 1414, 1422, 1432, 1484, 1488, 1491, 1493, 1495, 1496, 1498, 1506, 1508, 1511, 1517, 1518, 1527, 2954, 2994, 2997, 3009, 3019, 3024, 3025, 3026, 3029, 3035, 3038, 3049, 3062, 3072, 3075, 3078, 3080, 3091, 3096, 3101, 3104, 3110, 3113, 3124, 3130, 3136
Zero-point energy: 10.374 eV
Entropy at 298.15 K (vibrations below 60 cm^-1 counted as 60): 497.9 J/(mol K)
Rotational constants (GHz): 1.194, 0.363, 0.319

41
C[C@@H]1O[C@H]2CCCC[C@@H]2C[C@@H]1C(C)(C)C C14H26O
C -1.30 2.08 -0.17
C -0.25 1.43 0.73
O 1.06 1.60 0.17
C 1.30 0.86 -1.01
C 2.69 1.19 -1.51
C 2.99 0.42 -2.79
C 2.81 -1.09 -2.58
C 1.42 -1.41 -2.04
C 1.14 -0.63 -0.76
C -0.24 -0.91 -0.18
C -0.46 -0.06 1.08
C -1.74 -0.41 1.87
C -2.98 -0.55 0.98
C -1.52 -1.75 2.57
C -2.01 0.64 2.95
H -1.55 1.47 -1.04
H -2.21 2.26 0.39
H -0.91 3.03 -0.52
H -0.20 2.00 1.65
H 0.57 1.15 -1.78
H 3.40 0.93 -0.73
H 2.76 2.27 -1.67
H 2.32 0.75 -3.58
H 4.01 0.63 -3.12
H 3.56 -1.44 -1.87
H 2.99 -1.62 -3.52
H 0.67 -1.14 -2.79
H 1.32 -2.48 -1.86
H 1.89 -0.91 -0.01
H -0.33 -1.97 0.06
H -1.00 -0.69 -0.93
H 0.37 -0.28 1.76
H -3.85 -0.80 1.60
H -3.22 0.37 0.44
H -2.86 -1.35 0.25
H -2.40 -2.03 3.14
H -0.68 -1.69 3.26
H -1.32 -2.55 1.86
H -2.84 0.31 3.58
H -2.28 1.60 2.53
H -1.14 0.77 3.59

**CCO[C@@H]1COc2c(n[nH]c2C)[C@@H](Cc2cc(O)sc2CC=O)C1, C17H22N2O4S**

Harmonic vibrations (cm^-1): 15, 28, 35, 41, 52, 57, 60, 83, 85, 93, 101, 112, 157, 180, 193, 219, 228, 240, 242, 249, 253, 283, 299, 319, 343, 351, 392, 406, 433, 451, 453, 462, 467, 500, 536, 556, 574, 582, 616, 632, 665, 673, 682, 709, 738, 772, 784, 799, 822, 834, 877, 895, 912, 913, 926, 987, 999, 1048, 1056, 1065, 1068, 1070, 1076, 1102, 1125, 1134, 1138, 1144, 1161, 1173, 1174, 1182, 1189, 1220, 1231, 1243, 1270, 1276, 1300, 1307, 1312, 1320, 1327, 1345, 1355, 1366, 1377, 1401, 1408, 1410, 1415, 1417, 1441, 1446, 1449, 1457, 1484, 1492, 1493, 1494, 1498, 1503, 1508, 1526, 1531, 1553, 1558, 1623, 1656, 1780, 2929, 2986, 3016, 3025, 3033, 3040, 3041, 3043, 3045, 3049, 3056, 3090, 3093, 3105, 3107, 3126, 3130, 3134, 3142, 3198, 3685, 3832
Zero-point energy: 10.226 eV
Entropy at 298.15 K (vibrations below 60 cm^-1 counted as 60): 699.1 J/(mol K)
Rotational constants (GHz): 0.298, 0.136, 0.129

46
CCO[C@@H]1COc2c(n[nH]c2C)[C@@H](Cc2cc(O)sc2CC=O)C1 C17H22N2O4S
C -0.17 2.07 -4.08
C 0.20 1.43 -2.77
O -0.66 0.32 -2.56
C -0.47 -0.30 -1.30
C -0.80 -1.77 -1.52
O -0.38 -2.60 -0.44
C -1.19 -2.56 0.65
C -1.55 -1.43 1.42
N -2.32 -1.79 2.44
N -2.44 -3.13 2.33
C -1.78 -3.65 1.26
C -1.76 -5.09 0.91
C -1.13 -0.02 1.20
C 0.33 0.16 1.68
C 0.88 1.52 1.36
C 0.23 2.73 1.77
C 0.88 3.84 1.34
O 0.58 5.15 1.52
S 2.29 3.47 0.43
C 2.01 1.77 0.62
C 3.01 0.81 0.05
C 4.29 0.82 0.85
O 5.39 0.95 0.37
C -1.33 0.41 -0.26
H 0.49 2.91 -4.29
H -1.20 2.44 -4.04
H -0.10 1.36 -4.90
H 0.12 2.14 -1.95
H 1.24 1.07 -2.80
H 0.59 -0.24 -1.02
H -1.88 -1.89 -1.69
H -0.26 -2.11 -2.39
H -2.99 -3.63 3.00
H -1.29 -5.68 1.69
H -2.76 -5.48 0.74
H -1.18 -5.22 -0.01
H -1.77 0.60 1.82
H 0.35 -0.00 2.76
H 0.95 -0.62 1.23
H -0.68 2.75 2.36
H -0.23 5.21 2.04
H 3.25 1.03 -0.99
H 2.61 -0.20 0.10
H 4.16 0.71 1.94
H -2.38 0.26 -0.53
H -1.13 1.48 -0.33